Computed conformers (isolated molecules, atoms numbered as in the SMILES, hydrogens last, from a machine-learned potential, ±0.1 kcal/mol)

**CP(C)[C@@H](N[C@@]1(C[C@@H]2CCCS2)CC[C@@H]1CN)c1ccccn1**

conformer,shape,relative energy (kcal/mol)
1,C1-P2-C4-N5 176°; P2-C4-N5-C6 -167°; C4-N5-C6-C7 49°; N5-C6-C7-C8 53°; C6-C7-C8-C9 -156°,0.00
2,C1-P2-C4-N5 178°; P2-C4-N5-C6 -151°; C4-N5-C6-C7 53°; N5-C6-C7-C8 62°; C6-C7-C8-C9 -90°,0.56
3,C1-P2-C4-N5 -51°; P2-C4-N5-C6 -145°; C4-N5-C6-C7 76°; N5-C6-C7-C8 101°; C6-C7-C8-C9 -62°; hydrogen bond N5-H···N23 2.22 Å,1.27
4,C1-P2-C4-N5 -76°; P2-C4-N5-C6 -58°; C4-N5-C6-C7 -60°; N5-C6-C7-C8 91°; C6-C7-C8-C9 -152°,1.90
5,C1-P2-C4-N5 49°; P2-C4-N5-C6 -141°; C4-N5-C6-C7 -64°; N5-C6-C7-C8 168°; C6-C7-C8-C9 -88°; hydrogen bond N5-H···N23 2.21 Å,2.91

**CP(C)[C@@H](N[C@@]1(C[C@H]2CCCS2)CC[C@H]1CN)c1ccccn1**

conformer,shape,relative energy (kcal/mol)
1,C1-P2-C4-N5 173°; P2-C4-N5-C6 -166°; C4-N5-C6-C7 47°; N5-C6-C7-C8 51°; C6-C7-C8-C9 82°; hydrogen bond N5-H···N17 2.28 Å,0.00
2,C1-P2-C4-N5 78°; P2-C4-N5-C6 -145°; C4-N5-C6-C7 -66°; N5-C6-C7-C8 -58°; C6-C7-C8-C9 160°; hydrogen bond N5-H···N17 2.12 Å,1.02
3,C1-P2-C4-N5 176°; P2-C4-N5-C6 -170°; C4-N5-C6-C7 -143°; N5-C6-C7-C8 -60°; C6-C7-C8-C9 80°,2.12
4,C1-P2-C4-N5 175°; P2-C4-N5-C6 -158°; C4-N5-C6-C7 -68°; N5-C6-C7-C8 -175°; C6-C7-C8-C9 166°,3.07
5,C1-P2-C4-N5 -69°; P2-C4-N5-C6 -114°; C4-N5-C6-C7 67°; N5-C6-C7-C8 178°; C6-C7-C8-C9 164°; hydrogen bond N5-H···N23 2.20 Å,3.08

**CP(C)[C@@H](N[C@]1(C[C@H]2CCCS2)CC[C@@H]1CN)c1ccccn1**

conformer,shape,relative energy (kcal/mol)
1,C1-P2-C4-N5 57°; P2-C4-N5-C6 -167°; C4-N5-C6-C7 60°; N5-C6-C7-C8 45°; C6-C7-C8-C9 67°,0.00
2,C1-P2-C4-N5 49°; P2-C4-N5-C6 -139°; C4-N5-C6-C7 76°; N5-C6-C7-C8 167°; C6-C7-C8-C9 165°; hydrogen bond N5-H···N23 2.16 Å,0.17
3,C1-P2-C4-N5 172°; P2-C4-N5-C6 -179°; C4-N5-C6-C7 41°; N5-C6-C7-C8 80°; C6-C7-C8-C9 -175°,0.79
4,C1-P2-C4-N5 56°; P2-C4-N5-C6 -140°; C4-N5-C6-C7 64°; N5-C6-C7-C8 165°; C6-C7-C8-C9 164°,2.33
5,C1-P2-C4-N5 178°; P2-C4-N5-C6 -174°; C4-N5-C6-C7 41°; N5-C6-C7-C8 177°; C6-C7-C8-C9 79°; hydrogen bond N5-H···N17 2.20 Å,2.64

**CP(C)[C@@H](N[C@@H]1Cc2nnsc2C[C@@H]1CCO)c1nscc1NN**

conformer,shape,relative energy (kcal/mol)
1,C1-P2-C4-N5 174°; P2-C4-N5-C6 59°; C4-N5-C6-C7 -134°; C13-C14-C15-C16 161°; C14-C15-C16-O17 -65°; hydrogen bond N24-H···O17 2.21 Å,0.00
2,C1-P2-C4-N5 101°; P2-C4-N5-C6 -68°; C4-N5-C6-C7 -77°; C13-C14-C15-C16 160°; C14-C15-C16-O17 63°; hydrogen bond N23-H···N5 2.27 Å,1.26
3,C1-P2-C4-N5 170°; P2-C4-N5-C6 -64°; C4-N5-C6-C7 -81°; C13-C14-C15-C16 170°; C14-C15-C16-O17 -176°; hydrogen bond N23-H···N5 2.10 Å,1.27
4,C1-P2-C4-N5 52°; P2-C4-N5-C6 -174°; C4-N5-C6-C7 -176°; C13-C14-C15-C16 86°; C14-C15-C16-O17 63°; hydrogen bond N23-H···N5 2.21 Å,4.04
5,C1-P2-C4-N5 177°; P2-C4-N5-C6 -150°; C4-N5-C6-C7 -46°; C13-C14-C15-C16 -47°; C14-C15-C16-O17 74°,4.11